Calculated tautomeric equilibria (isolated molecules, 298.15 K, ±1.9 kJ/mol)

tautomer A: tautomer B, ΔH (A to B) (kJ/mol), ΔG (A to B) (kJ/mol)
CCN(C)C(O)=CC(C)C: CCN(C)C(=O)CC(C)C, -102, -104
CCN(C)C(O)=CC(F)(F)F: CCN(C)C(=O)CC(F)(F)F, -78, -79
CCN(C)C(O)=CC(N)=O: CCN(C)C(=O)CC(N)=O, -30, -32
CCN(C)C(=O)CC(=N)O: CCN(C)C(=O)CC(N)=O, -49, -51
CCN(C)C(=O)C=C(N)O: CCN(C)C(=O)CC(N)=O, -32, -33
CCN(C)C(O)=CC(=N)O: CCN(C)C(=O)CC(N)=O, -93, -95
CCN(C)C(O)=CC1CC1: CCN(C)C(=O)CC1CC1, -87, -90
CCN(C)C(=O)C=CO: CCN(C)C(=O)CC=O, 16, 11
CCN(C)C(O)=CC=O: CCN(C)C(=O)CC=O, -1, -6
CCN(C)C(O)=CCCO: CCN(C)C(=O)CCCO, -91, -91
CCN(C)C(O)=CCO: CCN(C)C(=O)CCO, -94, -97
CCN(C)C(O)=CCc1ccccc1: CCN(C)C(=O)CCc1ccccc1, -103, -104